Proton affinities (calculated, gas phase, 298.15 K, ±2 kJ/mol)

COC(=O)C=COP(=O)(O)O

ion formed: atom | proton affinity (kJ/mol)
COC(=O)C=COP(O)(O)=[OH+]: O | 887
COC(=[OH+])C=COP(=O)(O)O: O | 883
C[OH+]C(=O)C=COP(=O)(O)O: O | 756

CC(=O)Nc1ccc2c(C(C)C)c[nH]c2c1

CC(=[OH+])Nc1ccc2c(C(C)C)c[nH]c2c1: O | 923

O=C(O)C1CCCC1C=NO

O=C(O)C1CCCC1C=[NH+]O: N | 902
O=C(O)C1CCCC1C=N[OH2+]: O | 790